**Calculated effects of one substituent (gas phase, 298.15 K, machine-learned potential, ±0.02 eV)**

Bond dissociation enthalpy:

substituent,molecule,product,bond dissociation enthalpy (eV)
phenyl,c1ccc(-c2cccc(CC3CO3)c2)cc1,[c]1ccc(CC2CO2)cc1-c1ccccc1 + [H],4.886
4-pyridyl,c1cc(CC2CO2)cc(-c2ccncc2)c1,[c]1ccc(CC2CO2)cc1-c1ccncc1 + [H],4.890
methylthio,CSc1cccc(CC2CO2)c1,CSc1[c]ccc(CC2CO2)c1 + [H],4.905
hydroxy,Oc1cccc(CC2CO2)c1,Oc1[c]ccc(CC2CO2)c1 + [H],4.941
methylsulfonyl,CS(=O)(=O)c1cccc(CC2CO2)c1,CS(=O)(=O)c1[c]ccc(CC2CO2)c1 + [H],4.968

substituent,molecule,product,bond dissociation enthalpy (eV)
formyl,O=CCC(Br)OC(F)(F)F,O=C[CH]C(Br)OC(F)(F)F + [H],4.005
methyl,CCC(Br)OC(F)(F)F,C[CH]C(Br)OC(F)(F)F + [H],4.235
nitro,O=[N+]([O-])CC(Br)OC(F)(F)F,O=[N+]([O-])[CH]C(Br)OC(F)(F)F + [H],4.303
bromo,FC(F)(F)OC(Br)CBr,FC(F)(F)OC(Br)[CH]Br + [H],4.305
H,CC(Br)OC(F)(F)F,[CH2]C(Br)OC(F)(F)F + [H],4.405

Proton affinity:

substituent,molecule,product,proton affinity (eV)
cyano,N#CC(NC(=O)c1ccccc1)C1CC1,N#CC(NC(=[OH+])c1ccccc1)C1CC1,9.167
mercapto,O=C(NC(S)C1CC1)c1ccccc1,[OH+]=C(NC(S)C1CC1)c1ccccc1,9.483
H,O=C(NCC1CC1)c1ccccc1,[OH+]=C(NCC1CC1)c1ccccc1,9.574
vinyl,C=CC(NC(=O)c1ccccc1)C1CC1,C=CC(NC(=[OH+])c1ccccc1)C1CC1,9.647
tert-butyl,CC(C)(C)C(NC(=O)c1ccccc1)C1CC1,CC(C)(C)C(NC(=[OH+])c1ccccc1)C1CC1,9.660